# Enthalpies of homolysis, calculated (isolated molecules, 298.15 K, ±0.5 kcal/mol)

## ON=CC1CCCCC1

bond  radicals formed        enthalpy of homolysis (kcal/mol)
N-O   [OH] + [N]=CC1CCCCC1   61.4
C-C   [CH]=NO + [CH]1CCCCC1  96.6
O-H   [O]N=CC1CCCCC1 + [H]   84.3
C-H   ON=[C]C1CCCCC1 + [H]   104.0
C-H   ON=C[C]1CCCCC1 + [H]   83.0
C-H   ON=CC1[CH]CCCC1 + [H]  99.5
C-H   ON=CC1C[CH]CCC1 + [H]  99.1
C-H   ON=CC1CC[CH]CC1 + [H]  99.1

## N#CCCCBr

bond  radicals formed      enthalpy of homolysis (kcal/mol)
C-C   [C]#N + [CH2]CCBr    121.3
C-C   [CH2]C#N + [CH2]CBr  81.3
C-C   [CH2]CC#N + [CH2]Br  91.2
C-Br  [CH2]CCC#N + [Br]    71.4
C-H   N#C[CH]CCBr + [H]    94.3
C-H   N#CC[CH]CBr + [H]    98.1
C-H   N#CCC[CH]Br + [H]    99.4

## C1CNC2NCCC2C1

bond  radicals formed         enthalpy of homolysis (kcal/mol)
C-H   [CH]1CNC2NCCC2C1 + [H]  99.6
C-H   [CH]1CCC2CCNC2N1 + [H]  93.1
N-H   C1C[N]C2NCCC2C1 + [H]   96.4
C-H   C1CN[C]2NCCC2C1 + [H]   90.5
N-H   C1CNC2[N]CCC2C1 + [H]   92.1
C-H   [CH]1CC2CCCNC2N1 + [H]  90.3
C-H   [CH]1CNC2NCCCC12 + [H]  97.3
C-H   C1CNC2NCC[C]2C1 + [H]   96.3
C-H   [CH]1CCNC2NCCC12 + [H]  97.4